**Isomers, calculated (isolated molecules, 298.15 K, machine-learned potential, ±0.3 kcal/mol)**

**C13H12O3**

| isomer | enthalpy above the lowest of these (kcal/mol) |
| --- | --- |
| C=C/C=C(/C(=O)CC(=O)O)c1ccccc1 | 0.0 |
| C=C/C=C(\C(=O)CC(=O)O)c1ccccc1 | 2.1 |

**C8H17NO2**

| isomer | enthalpy above the lowest of these (kcal/mol) |
| --- | --- |
| CO/C(CC(C)C)=N/CCO | 0.0 |
| CCC/C(=N\CCOC)OC | 13.0 |
| CCC/N=C(\CCOC)OC | 13.3 |
| COC/C(=N\CC(C)C)OC | 14.3 |

**C8H16BNO6S**

| isomer | enthalpy above the lowest of these (kcal/mol) |
| --- | --- |
| CCO[C@@H]1C[C@@H]([N+](=O)[O-])SC[C@]1(OC)B(O)O | 0.0 |
| CCO[C@@H]1C[C@H]([N+](=O)[O-])SC[C@@]1(OC)B(O)O | 0.9 |
| CCO[C@@H]1C[C@@H]([N+](=O)[O-])SC[C@@]1(OC)B(O)O | 1.9 |

**C9H15NO5**

| isomer | enthalpy above the lowest of these (kcal/mol) |
| --- | --- |
| CO[C@@H]1C[C@H]2OCC[C@@H]([N+](=O)[O-])[C@@H]2CO1 | 0.0 |
| CO[C@@H]1C[C@@H]2OCC[C@H]([N+](=O)[O-])[C@H]2CO1 | 2.0 |
| CO[C@@H]1C[C@@H]2OCC[C@H]([N+](=O)[O-])[C@@H]2CO1 | 3.6 |
| CO[C@@H]1C[C@H]2OCC[C@@H]([N+](=O)[O-])[C@H]2CO1 | 6.4 |